## Vibrations of C[C@@H](CCCc1ccccc1)C(C)(C)C, C15H24, calculated (gas phase, harmonic)

Frequencies (harmonic, cm-1): 15, 28, 38, 68, 99, 147, 165, 208, 220, 229, 262, 275, 306, 314, 337, 356, 374, 383, 397, 411, 454, 482, 506, 527, 577, 629, 711, 736, 745, 765, 810, 859, 863, 879, 926, 946, 950, 953, 962, 968, 987, 998, 1004, 1019, 1024, 1038, 1050, 1070, 1078, 1103, 1129, 1141, 1172, 1190, 1198, 1230, 1240, 1242, 1262, 1286, 1305, 1333, 1336, 1356, 1368, 1370, 1373, 1399, 1401, 1409, 1414, 1431, 1482, 1486, 1488, 1492, 1493, 1496, 1499, 1506, 1515, 1518, 1518, 1530, 1533, 1632, 1654, 2988, 3013, 3023, 3025, 3026, 3031, 3032, 3040, 3070, 3079, 3091, 3093, 3097, 3101, 3108, 3111, 3113, 3116, 3126, 3165, 3168, 3184, 3193, 3206
Zero-point energy: 932.3 kJ/mol
Entropy at 298.15 K (vibrations below 60 cm^-1 counted as 60): 529.9 J/(mol K)
Rotational constants (GHz): 1.003, 0.301, 0.268